## Computed bond dissociation enthalpy by substituent (gas phase, 298.15 K, ±0.5 kcal/mol)

substituent: molecule, product, bond dissociation enthalpy (kcal/mol)
- phenyl: NC(C(=O)OCCO)c1ccccc1, NC(C([O])=O)c1ccccc1 + [CH2]CO, 91.2
- acetoxy: CC(=O)OC(N)C(=O)OCCO, CC(=O)OC(N)C([O])=O + [CH2]CO, 91.5
- methoxy: COC(N)C(=O)OCCO, COC(N)C([O])=O + [CH2]CO, 91.7
- trifluoromethyl: NC(C(=O)OCCO)C(F)(F)F, NC(C([O])=O)C(F)(F)F + [CH2]CO, 92.8
- fluoro: NC(F)C(=O)OCCO, NC(F)C([O])=O + [CH2]CO, 93.0
- acetamido: CC(=O)NC(N)C(=O)OCCO, CC(=O)NC(N)C([O])=O + [CH2]CO, 93.3
- chloro: NC(Cl)C(=O)OCCO, NC(Cl)C([O])=O + [CH2]CO, 93.5
- methylsulfonyl: CS(=O)(=O)C(N)C(=O)OCCO, CS(=O)(=O)C(N)C([O])=O + [CH2]CO, 93.9
- bromo: NC(Br)C(=O)OCCO, NC(Br)C([O])=O + [CH2]CO, 94.9
- carboxy: NC(C(=O)O)C(=O)OCCO, NC(C([O])=O)C(=O)O + [CH2]CO, 95.1
- nitro: NC(C(=O)OCCO)[N+](=O)[O-], NC(C([O])=O)[N+](=O)[O-] + [CH2]CO, 95.4
- carbamoyl: NC(=O)C(N)C(=O)OCCO, NC(=O)C(N)C([O])=O + [CH2]CO, 95.8

- tert-butyl: CC(C)(C)CNCCO, CC(C)(C)C[N]CCO + [H], 93.2
- isopropyl: CC(C)CNCCO, CC(C)C[N]CCO + [H], 93.5
- aminomethyl: NCCNCCO, NCC[N]CCO + [H], 93.7
- ethyl: CCCNCCO, CCC[N]CCO + [H], 93.9
- H: CNCCO, C[N]CCO + [H], 94.1
- hydroxymethyl: OCCNCCO, OCC[N]CCO + [H], 94.1
- methyl: CCNCCO, CC[N]CCO + [H], 94.1
- carbamoyl: NC(=O)CNCCO, NC(=O)C[N]CCO + [H], 94.4
- methylsulfonyl: CS(=O)(=O)CNCCO, CS(=O)(=O)C[N]CCO + [H], 94.5
- amino: NCNCCO, NC[N]CCO + [H], 94.5
- cyclopropyl: OCCNCC1CC1, OCC[N]CC1CC1 + [H], 94.7
- phenyl: OCCNCc1ccccc1, OCC[N]Cc1ccccc1 + [H], 94.9
- vinyl: C=CCNCCO, C=CC[N]CCO + [H], 94.9
- benzyl: OCCNCCc1ccccc1, OCC[N]CCc1ccccc1 + [H], 95.1
- formyl: O=CCNCCO, O=CC[N]CCO + [H], 95.8
- trifluoromethyl: OCCNCC(F)(F)F, OCC[N]CC(F)(F)F + [H], 95.9
- methylthio: CSCNCCO, CSC[N]CCO + [H], 95.9
- acetamido: CC(=O)NCNCCO, CC(=O)NC[N]CCO + [H], 96.0
- hydroxy: OCCNCO, OCC[N]CO + [H], 96.3
- ethynyl: C#CCNCCO, C#CC[N]CCO + [H], 96.4
- mercapto: OCCNCS, OCC[N]CS + [H], 96.9
- cyano: N#CCNCCO, N#CC[N]CCO + [H], 97.1
- acetyl: CC(=O)CNCCO, CC(=O)C[N]CCO + [H], 97.1
- methoxy: COCNCCO, COC[N]CCO + [H], 97.3
- carboxy: O=C(O)CNCCO, O=C(O)C[N]CCO + [H], 97.9
- acetoxy: CC(=O)OCNCCO, CC(=O)OC[N]CCO + [H], 98.1
- dimethylamino: CN(C)CNCCO, CN(C)C[N]CCO + [H], 98.3
- methoxycarbonyl: COC(=O)CNCCO, COC(=O)C[N]CCO + [H], 98.4
- chloro: OCCNCCl, OCC[N]CCl + [H], 99.1
- fluoro: OCCNCF, OCC[N]CF + [H], 99.3
- bromo: OCCNCBr, OCC[N]CBr + [H], 99.4
- nitro: O=[N+]([O-])CNCCO, O=[N+]([O-])C[N]CCO + [H], 101.6

- methoxy: COCN(C)C(=O)CNC(C)=O, COCN(C)[C]=O + [CH2]NC(C)=O, 80.8
- dimethylamino: CC(=O)NCC(=O)N(C)CN(C)C, [CH2]NC(C)=O + CN(C)CN(C)[C]=O, 80.9
- H: CC(=O)NCC(=O)N(C)C, [CH2]NC(C)=O + CN(C)[C]=O, 81.1
- methylthio: CSCN(C)C(=O)CNC(C)=O, CSCN(C)[C]=O + [CH2]NC(C)=O, 81.1
- fluoro: CC(=O)NCC(=O)N(C)CF, [CH2]NC(C)=O + CN([C]=O)CF, 81.2
- vinyl: C=CCN(C)C(=O)CNC(C)=O, C=CCN(C)[C]=O + [CH2]NC(C)=O, 81.2
- cyclobutyl: CC(=O)NCC(=O)N(C)CC1CCC1, [CH2]NC(C)=O + CN([C]=O)CC1CCC1, 81.3
- methyl: CCN(C)C(=O)CNC(C)=O, CCN(C)[C]=O + [CH2]NC(C)=O, 81.3
- ethyl: CCCN(C)C(=O)CNC(C)=O, CCCN(C)[C]=O + [CH2]NC(C)=O, 81.3
- cyclopropyl: CC(=O)NCC(=O)N(C)CC1CC1, [CH2]NC(C)=O + CN([C]=O)CC1CC1, 81.4
- phenyl: CC(=O)NCC(=O)N(C)Cc1ccccc1, [CH2]NC(C)=O + CN([C]=O)Cc1ccccc1, 81.4
- tert-butyl: CC(=O)NCC(=O)N(C)CC(C)(C)C, [CH2]NC(C)=O + CN([C]=O)CC(C)(C)C, 81.4
- ethynyl: C#CCN(C)C(=O)CNC(C)=O, C#CCN(C)[C]=O + [CH2]NC(C)=O, 81.5
- amino: CC(=O)NCC(=O)N(C)CN, [CH2]NC(C)=O + CN([C]=O)CN, 81.5
- isopropyl: CC(=O)NCC(=O)N(C)CC(C)C, [CH2]NC(C)=O + CC(C)CN(C)[C]=O, 81.5
- acetoxy: CC(=O)NCC(=O)N(C)COC(C)=O, [CH2]NC(C)=O + CC(=O)OCN(C)[C]=O, 81.7
- aminomethyl: CC(=O)NCC(=O)N(C)CCN, [CH2]NC(C)=O + CN([C]=O)CCN, 81.8
- chloro: CC(=O)NCC(=O)N(C)CCl, [CH2]NC(C)=O + CN([C]=O)CCl, 81.8
- benzyl: CC(=O)NCC(=O)N(C)CCc1ccccc1, [CH2]NC(C)=O + CN([C]=O)CCc1ccccc1, 81.9
- cyano: CC(=O)NCC(=O)N(C)CC#N, [CH2]NC(C)=O + CN([C]=O)CC#N, 81.9
- trifluoromethyl: CC(=O)NCC(=O)N(C)CC(F)(F)F, [CH2]NC(C)=O + CN([C]=O)CC(F)(F)F, 82.0
- difluoromethyl: CC(=O)NCC(=O)N(C)CC(F)F, [CH2]NC(C)=O + CN([C]=O)CC(F)F, 82.1
- mercapto: CC(=O)NCC(=O)N(C)CS, [CH2]NC(C)=O + CN([C]=O)CS, 82.1
- bromo: CC(=O)NCC(=O)N(C)CBr, [CH2]NC(C)=O + CN([C]=O)CBr, 82.1
- methylsulfonyl: CC(=O)NCC(=O)N(C)CS(C)(=O)=O, [CH2]NC(C)=O + CN([C]=O)CS(C)(=O)=O, 82.4
- formyl: CC(=O)NCC(=O)N(C)CC=O, [CH2]NC(C)=O + CN([C]=O)CC=O, 82.5
- methoxycarbonyl: COC(=O)CN(C)C(=O)CNC(C)=O, COC(=O)CN(C)[C]=O + [CH2]NC(C)=O, 82.6
- carboxy: CC(=O)NCC(=O)N(C)CC(=O)O, [CH2]NC(C)=O + CN([C]=O)CC(=O)O, 82.6
- acetyl: CC(=O)CN(C)C(=O)CNC(C)=O, CC(=O)CN(C)[C]=O + [CH2]NC(C)=O, 82.8
- nitro: CC(=O)NCC(=O)N(C)C[N+](=O)[O-], [CH2]NC(C)=O + CN([C]=O)C[N+](=O)[O-], 82.8
- dihydroxyboryl: CC(=O)NCC(=O)N(C)CB(O)O, [CH2]NC(C)=O + CN([C]=O)CB(O)O, 82.8
- carbamoyl: CC(=O)NCC(=O)N(C)CC(N)=O, [CH2]NC(C)=O + CN([C]=O)CC(N)=O, 82.9
- acetamido: CC(=O)NCC(=O)N(C)CNC(C)=O, [CH2]NC(C)=O + CC(=O)NCN(C)[C]=O, 83.0
- hydroxymethyl: CC(=O)NCC(=O)N(C)CCO, [CH2]NC(C)=O + CN([C]=O)CCO, 83.1
- hydroxy: CC(=O)NCC(=O)N(C)CO, [CH2]NC(C)=O + CN([C]=O)CO, 83.3